Calculated bonds broken and formed (gas phase, 298.15 K, bond dissociation enthalpies in kJ/mol, ±2 kJ/mol)

CC(=O)CC=CC(=O)CC(C)C + chlorine (ClCl) → hydrogen chloride (Cl) + CC(=O)CC=CC(=O)C(Cl)C(C)C
Broken: H-C in CC(=O)CC=CC(=O)CC(C)C 385.2, Cl-Cl in chlorine (ClCl) 242.0
Formed: H-Cl in hydrogen chloride (Cl) 431.1, C-Cl in CC(=O)CC=CC(=O)C(Cl)C(C)C 311.3
ΔH = 627.2 - 742.4 = -115.2 kJ/mol